Computed bonds broken and formed (gas phase, 298.15 K, bond dissociation enthalpies in kJ/mol, ±2 kJ/mol):

OCc1ccc(O)[nH]1 + C -> COCc1ccc(O)[nH]1 + [H][H]
Broken: O-H in OCc1ccc(O)[nH]1 442.6, C-H in C 438.0
Formed: O-C in COCc1ccc(O)[nH]1 352.5, H-H in [H][H] 435.4
ΔH = 880.6 - 787.9 = 92.7 kJ/mol